## Isomers (calculated, isolated molecules, 298.15 K)

### C6H11ClN2O2 (±0.9 kJ/mol)

isomer,ΔH relative to the lowest isomer listed (kJ/mol)
CO/C(CC(N)=O)=N\CCCl,9
CO/C(CC(N)=O)=N/CCCl,0

### C11H13F (±2 kJ/mol)

isomer,ΔH relative to the lowest isomer listed (kJ/mol)
Cc1ccc(/C=C/CCF)cc1,6
Fc1ccc(CCC2CC2)cc1,47
CCC/C=C/c1cccc(F)c1,5
FC/C=C/CCc1ccccc1,28
FCC/C=C/Cc1ccccc1,24
C=CCCCc1ccc(F)cc1,21
C=CC[C@H](F)Cc1ccccc1,14
C=C(C)[C@H](CF)c1ccccc1,19
C=C(C)C[C@H](F)c1ccccc1,9
F[C@H](c1ccccc1)C1CCC1,35
CC(C)/C=C/c1ccc(F)cc1,0
C=CC[C@H](CF)c1ccccc1,28

### C4H13N3O2S (±1.9 kJ/mol)

isomer,ΔH relative to the lowest isomer listed (kJ/mol)
CN(C)CS(=O)(=O)NCN,43
NCCNS(=O)(=O)CCN,0
CN(C)CNS(=O)(=O)CN,32